A distorted molecule, computed positions (Å) and forces (kcal/mol/Å, ±0.2). Atoms in the order of the SMILES, hydrogens last

## FC(F)/C=C\C[SiH3]

Energy above the relaxed shape: 49.3 kcal/mol

15
positions, forces
F -1.206 2.224 1.478 38.9 24.2 10.5
C -1.434 1.119 0.788 -105.7 36.2 1.8
F -2.852 1.025 1.039 10.8 -16.8 -11.7
C -0.838 -0.036 1.255 85.2 -122.0 75.8
C -0.035 -0.996 0.592 -135.4 170.8 78.8
C 0.234 -0.832 -0.709 -16.2 -66.1 -221.0
Si 1.828 -0.058 -1.241 32.0 -5.7 35.7
H -1.409 1.273 -0.238 12.0 14.6 -42.7
H -0.921 -0.177 2.391 -1.1 5.4 -41.2
H 0.369 -1.652 1.166 58.4 -99.6 75.6
H -0.587 -0.351 -1.371 24.6 -8.6 33.0
H 0.190 -1.947 -1.260 11.3 56.0 27.6
H 2.306 -0.173 -2.614 -8.8 -1.3 -9.1
H 1.698 1.361 -0.824 4.7 -2.3 -3.0
H 2.880 -0.799 -0.400 -10.9 15.2 -10.2